## Proton affinities (computed, isolated molecules, 298.15 K, machine-learned potential, ±2 kJ/mol)

### CC(=O)C1CC(C(C)C)C(=O)O1

ion formed: atom, proton affinity (kJ/mol)
CC(=O)C1CC(C(C)C)C(=[OH+])O1: O, 854
CC(=[OH+])C1CC(C(C)C)C(=O)O1: O, 827
CC(=O)C1CC(C(C)C)C(=O)[OH+]1: O, 802

### C(=COc1ccccc1)Oc1ccccc1

C(=C[OH+]c1ccccc1)Oc1ccccc1: O, 807

### CCOc1cnc(C(=O)OCN(C)C)c(C(C)F)c1

CCOc1c[nH+]c(C(=O)OCN(C)C)c(C(C)F)c1: N, 968
CCOc1cnc(C(=O)OC[NH+](C)C)c(C(C)F)c1: N, 961
CC[OH+]c1cnc(C(=O)OCN(C)C)c(C(C)F)c1: O, 775

### COC(=O)c1cc(C)ccn1

COC(=O)c1cc(C)cc[nH+]1: N, 959
COC(=[OH+])c1cc(C)ccn1: O, 896

### C=Cc1cscn1

C=Cc1csc[nH+]1: N, 909

### O=S(=O)(NCO)c1cccc(S)c1

O=S(=[OH+])(NCO)c1cccc(S)c1: O, 827
O=S(=O)(NC[OH2+])c1cccc(S)c1: O, 813
O=S(=O)(NCO)c1cccc([SH2+])c1: S, 764